# Proton affinities, computed (gas phase, 298.15 K, machine-learned potential, ±0.02 eV)

## O=[N+]([O-])c1nncs1

ion formed,atom,proton affinity (eV)
O=[N+]([O-])c1n[nH+]cs1,N,8.489
O=[N+]([O-])c1[nH+]ncs1,N,8.420

## O=[N+]([O-])c1nnn[nH]1

ion formed,atom,proton affinity (eV)
O=[N+]([O-])c1n[nH+]n[nH]1,N,8.063
O=[N+]([O-])c1[nH]nn[nH+]1,N,8.032
O=[N+]([O-])c1nn[nH+][nH]1,N,7.383

## O=[N+]([O-])c1nnsc1Cl

ion formed,atom,proton affinity (eV)
O=[N+]([O-])c1[nH+]nsc1Cl,N,8.308
O=[N+]([O-])c1n[nH+]sc1Cl,N,8.019

## O=[N+]([O-])c1nnsn1

ion formed,atom,proton affinity (eV)
O=[N+]([O-])c1nsn[nH+]1,N,7.904
O=[N+]([O-])c1n[nH+]sn1,N,7.495
O=[N+]([O-])c1nns[nH+]1,N,7.366

## O=[N+]([O-])c1noc(Cl)n1

ion formed,atom,proton affinity (eV)
O=[N+]([O-])c1noc(Cl)[nH+]1,N,7.799
O=[N+]([O-])c1nc(Cl)o[nH+]1,N,7.572

## O=[N+]([O-])c1nsc(F)n1

ion formed,atom,proton affinity (eV)
O=[N+]([O-])c1nsc(F)[nH+]1,N,7.948
O=[N+]([O-])c1nc(F)s[nH+]1,N,7.870

## O=[N+]([O-])c1nscc1O

ion formed,atom,proton affinity (eV)
O=[N+]([O-])c1[nH+]scc1O,N,8.399

## O=[N+]([O-])c1nsnc1Cl

ion formed,atom,proton affinity (eV)
O=[N+]([O-])c1ns[nH+]c1Cl,N,7.843
O=[N+]([O-])c1[nH+]snc1Cl,N,7.803